**Geometry and vibrations of C#C[C@]12CCCC[C@@H]1[C@H](OC)C[C@H]2B(O)O, C12H19BO3, calculated (gas phase, Å, at the energy minimum)**

Harmonic vibrations (cm^-1): 33, 54, 82, 106, 119, 124, 147, 157, 203, 216, 235, 286, 308, 311, 345, 367, 407, 430, 458, 499, 511, 527, 543, 555, 600, 637, 642, 648, 665, 742, 761, 788, 825, 852, 860, 896, 924, 951, 970, 990, 1010, 1014, 1038, 1043, 1074, 1088, 1106, 1111, 1141, 1156, 1171, 1184, 1189, 1206, 1218, 1234, 1256, 1264, 1291, 1300, 1324, 1330, 1348, 1364, 1372, 1377, 1387, 1398, 1408, 1411, 1420, 1478, 1484, 1486, 1492, 1493, 1501, 1506, 1518, 2158, 2990, 2996, 3014, 3016, 3021, 3033, 3039, 3046, 3048, 3060, 3068, 3075, 3087, 3099, 3114, 3134, 3462, 3846, 3888
Zero-point energy: 790 kJ/mol
Entropy at 298.15 K (vibrations below 60 cm^-1 counted as 60): 523.2 J/(mol K)
Rotational constants (GHz): 0.609, 0.522, 0.390

35
C#C[C@]12CCCC[C@@H]1[C@H](OC)C[C@H]2B(O)O C12H19BO3
C 0.8423 1.6548 0.8068
H -0.7262 -3.6419 -0.9800
H 2.4628 0.2240 0.4130
H 1.5919 2.4142 0.5923
H 1.5372 2.3472 -2.9469
H 0.0224 -2.4812 -2.0610
C 2.3891 0.1516 2.9181
C -0.3225 1.6774 -0.2124
H -1.1240 2.3315 0.1425
H -2.4656 -2.0229 -0.3587
H 0.9463 -0.3934 -1.1706
C -1.8529 -1.8217 -1.2398
O 1.4192 -0.3956 2.0584
H -1.1128 -0.0882 -2.2890
O -0.7644 2.7015 -2.5585
C -2.2256 -0.1469 2.0646
C 0.3479 -2.0478 0.0186
H 2.3425 -0.4021 3.8517
O 1.4055 2.0212 -2.0533
C -1.6479 -0.3097 -1.3606
H 3.3920 0.0528 2.4889
H -2.7827 -0.2802 2.9584
C -0.5281 -2.5783 -1.1198
H 1.3156 -2.5519 0.0218
H -0.1188 -2.2399 0.9855
C -0.8129 0.2021 -0.1816
C 0.5283 -0.5554 -0.1709
H -1.6615 2.7543 -2.2290
B 0.1070 2.1497 -1.6586
H -2.6118 0.2024 -1.4037
C -1.5686 -0.0064 1.0625
H 0.4506 1.8321 1.8089
H -2.4091 -2.1841 -2.1056
H 2.2032 1.2098 3.1238
C 1.4315 0.2208 0.7842